Computed electron affinities of radicals (gas phase, 298.15 K, ±2 kJ/mol)

{"radical": "[C]#CCC=CC=CC=O", "anion": "[C-]#CCC=CC=CC=O", "electron_affinity_kj_per_mol": 320.9}